## Geometry and vibrations (computed, gas phase, Å, at the energy minimum)

### OCC(CO)[C@H]1CO1, C5H10O3

Harmonic vibrations (cm^-1): 65, 107, 138, 192, 232, 259, 313, 345, 383, 528, 544, 687, 822, 859, 887, 948, 957, 1000, 1012, 1096, 1104, 1151, 1158, 1173, 1189, 1218, 1248, 1263, 1288, 1325, 1362, 1388, 1453, 1460, 1471, 1514, 1528, 1537, 2996, 3018, 3041, 3072, 3089, 3109, 3172, 3205, 3792, 3865
Zero-point energy: 404 kJ/mol
Entropy at 298.15 K (vibrations below 60 cm^-1 counted as 60): 382.4 J/(mol K)
Rotational constants (GHz): 2.860, 1.586, 1.231

18
C5H10O3
H -2.3320 0.1994 0.3927
H 0.5858 -2.3202 -1.5377
C -0.3363 0.0380 -0.3893
C 0.9600 -0.6772 -0.1237
H -0.6615 -0.2375 -1.3972
H 0.3659 2.9078 0.9170
O 0.1904 1.9665 0.9262
O -1.0454 -0.3003 1.9439
H 1.4164 -0.4997 0.8412
H -1.0470 2.0343 -0.7397
C 1.2933 -1.9122 -0.8256
H 1.9747 -2.6206 -0.3738
H -0.6933 0.5862 2.0713
O 1.8880 -0.6691 -1.2164
H 0.6802 1.7942 -1.0878
C -0.1309 1.5427 -0.4016
C -1.4301 -0.3927 0.5863
H -1.6783 -1.4395 0.4141

### OCC(CO)c1ccc(F)cc1, C9H11FO2

Harmonic vibrations (cm^-1): 32, 73, 136, 151, 186, 224, 282, 290, 337, 374, 414, 423, 467, 473, 552, 584, 642, 676, 732, 814, 835, 838, 867, 898, 931, 964, 984, 1002, 1035, 1040, 1102, 1113, 1131, 1182, 1198, 1219, 1246, 1266, 1304, 1324, 1337, 1356, 1393, 1397, 1424, 1447, 1469, 1509, 1522, 1552, 1638, 1658, 2996, 3020, 3034, 3084, 3099, 3171, 3205, 3216, 3217, 3753, 3799
Zero-point energy: 494 kJ/mol
Entropy at 298.15 K (vibrations below 60 cm^-1 counted as 60): 431.0 J/(mol K)
Rotational constants (GHz): 1.913, 0.526, 0.488

23
C9H11FO2
C -1.4437 -0.7258 0.7840
C 0.9850 -0.1148 0.8945
H 0.1426 1.5445 -1.1538
C -2.9399 0.2351 -0.7978
H -1.2625 -1.4028 1.6095
H -3.5382 -1.2390 0.6298
H 1.3638 1.9837 1.2096
H 2.5237 0.6344 -0.9474
C -0.6554 0.9298 -0.7638
H 1.0456 -1.1652 -1.5179
H 2.7577 0.9318 1.4648
C -0.3928 0.0539 0.2918
C -1.9322 1.0258 -1.3130
O 2.3233 1.4565 -0.4859
H -2.1448 1.7031 -2.1267
F -4.1725 0.3224 -1.3246
H 0.8518 -0.3224 1.9618
C 1.6742 -1.3527 0.3129
C 1.8914 1.1136 0.8189
H 1.0830 -2.2450 0.5323
O 1.9029 -1.2463 -1.0889
H 2.6592 -1.4765 0.7618
C -2.7221 -0.6440 0.2481

### C=C(C)[C@H](Cl)CO, C5H9ClO

Harmonic vibrations (cm^-1): 61, 132, 173, 194, 207, 282, 357, 392, 466, 508, 526, 670, 742, 861, 932, 973, 995, 1041, 1068, 1097, 1110, 1208, 1274, 1293, 1326, 1396, 1418, 1429, 1459, 1490, 1504, 1507, 1700, 3032, 3041, 3096, 3106, 3118, 3137, 3147, 3238, 3806
Zero-point energy: 350 kJ/mol
Entropy at 298.15 K (vibrations below 60 cm^-1 counted as 60): 376.6 J/(mol K)
Rotational constants (GHz): 2.741, 1.545, 1.277

16
C5H9ClO
C -0.2752 1.2597 1.2396
H -1.8728 -0.3427 -0.3858
H -1.4543 -0.9752 -2.5895
O -1.3876 -1.6566 -1.9144
H 0.2007 1.6964 2.1141
C 0.2395 -0.2523 -0.7761
C 0.6747 0.3428 0.5286
C -1.0718 -1.0156 -0.7016
H 2.2080 0.4171 1.9718
H 2.5434 -0.6366 0.4897
C 1.8728 0.0232 1.0224
H -1.1672 0.7259 1.5696
H -0.6014 2.0641 0.5807
Cl 0.0424 1.0538 -2.0184
H 1.0123 -0.9030 -1.1773
H -0.9632 -1.8010 0.0466

### C=CC[C@H](Cl)CO, C5H9ClO

Harmonic vibrations (cm^-1): 66, 73, 150, 212, 241, 322, 348, 399, 432, 584, 640, 738, 881, 925, 950, 961, 1001, 1021, 1058, 1131, 1150, 1224, 1246, 1258, 1322, 1342, 1362, 1404, 1429, 1458, 1489, 1504, 1694, 3038, 3058, 3088, 3109, 3116, 3142, 3150, 3240, 3808
Zero-point energy: 351 kJ/mol
Entropy at 298.15 K (vibrations below 60 cm^-1 counted as 60): 377.6 J/(mol K)
Rotational constants (GHz): 3.335, 1.355, 1.081

16
C5H9ClO
Cl -0.4945 2.7426 -0.3838
C -0.4115 0.9569 -0.6213
C 0.9629 0.4591 -0.1940
H 1.7182 1.0747 -0.6835
H -1.5213 -0.7509 -0.0022
H 1.4017 -2.9929 0.0136
H 1.2256 -1.7671 1.3874
H 1.0643 0.5901 0.8824
C 1.1533 -0.9809 -0.5627
H 1.1892 -1.2119 -1.6225
H -0.5664 0.8019 -1.6883
H -1.4737 1.4819 1.6937
H -2.5045 0.7047 -0.2378
C -1.5566 0.3266 0.1518
C 1.2656 -1.9674 0.3249
O -1.4521 0.5326 1.5425